Computed positions (Å) and forces (eV/Å, ±0.009), distorted molecules. Atoms in the order of the SMILES, hydrogens last

## C/N=C(/CN)N(C)C

Energy above the relaxed shape: 1.224 eV

Positions:
C1 -1.609 -1.297 1.592
N2 -1.133 0.061 1.422
C3 -0.264 0.260 0.737
C4 0.360 1.707 0.582
N5 0.098 2.246 -0.756
N6 0.476 -0.680 -0.168
C7 1.817 -0.398 -0.650
C8 -0.353 -1.251 -1.220
H9 -1.918 -1.419 2.629
H10 -2.491 -1.476 0.974
H11 -0.854 -2.048 1.345
H12 1.436 1.736 0.748
H13 -0.123 2.253 1.392
H14 0.523 3.157 -0.857
H15 -0.900 2.378 -0.871
H16 2.209 -1.309 -1.100
H17 1.836 0.401 -1.398
H18 2.470 -0.135 0.179
H19 -0.361 -0.605 -2.105
H20 -1.374 -1.379 -0.877
H21 0.040 -2.227 -1.504

Forces:
C1 -0.562 -0.289 0.427
N2 -10.711 -3.355 8.286
C3 13.889 4.088 -10.679
C4 -0.975 -0.572 0.583
N5 -0.141 -0.272 0.117
N6 -1.396 -0.189 1.029
C7 -0.283 0.303 0.268
C8 0.218 0.133 0.080
H9 -0.001 -0.032 -0.040
H10 0.040 0.060 0.036
H11 0.010 0.149 -0.008
H12 -0.096 -0.287 0.035
H13 0.063 0.356 0.031
H14 0.010 -0.015 0.035
H15 0.032 0.024 -0.030
H16 -0.036 -0.026 0.012
H17 0.034 0.021 -0.022
H18 0.022 0.007 -0.010
H19 -0.049 -0.012 -0.057
H20 -0.040 -0.020 -0.026
H21 -0.029 -0.068 -0.068

## BCC1CCC1

Energy above the relaxed shape: 3.078 eV

Positions:
B1 -2.176 0.961 1.182
C2 -0.838 -0.109 1.145
C3 0.268 0.222 0.293
C4 1.332 -0.809 0.081
C5 1.473 -0.515 -1.363
C6 0.147 0.147 -1.272
H7 -2.801 0.791 1.967
H8 -1.945 2.014 0.471
H9 -1.438 -1.029 0.931
H10 -0.691 -0.202 2.407
H11 0.759 1.151 0.538
H12 0.847 -1.856 0.182
H13 2.298 -0.903 0.719
H14 2.238 0.401 -1.703
H15 1.517 -1.291 -2.295
H16 -0.147 1.285 -1.612
H17 -0.704 -0.448 -1.454

Forces:
B1 7.933 1.501 -5.149
C2 -5.132 0.820 4.193
C3 2.012 0.009 -1.170
C4 2.525 -4.307 2.332
C5 2.183 1.841 -5.304
C6 -2.976 4.802 0.848
H7 -4.669 -0.885 4.348
H8 -1.114 -1.407 0.903
H9 1.030 -0.019 -0.121
H10 0.204 0.209 -3.375
H11 -0.140 0.483 0.288
H12 0.636 1.489 -0.125
H13 -1.588 0.477 -0.837
H14 -1.408 -2.577 1.278
H15 0.262 1.389 2.695
H16 1.103 -2.881 -0.091
H17 -0.863 -0.942 -0.711

## COCC[C@@H](CC=O)S(C)(=O)=O

Energy above the relaxed shape: 0.298 eV

Positions:
C1 -0.808 0.732 3.319
O2 -0.125 0.072 2.273
C3 -0.966 -0.680 1.472
C4 -0.263 -1.348 0.354
C5 0.027 -0.325 -0.746
C6 0.922 0.822 -0.291
C7 0.142 1.902 0.416
O8 -1.024 2.137 0.209
S9 0.770 -1.206 -2.116
C10 0.684 -0.068 -3.469
O11 -0.083 -2.313 -2.442
O12 2.154 -1.436 -1.811
H13 -1.275 0.010 3.995
H14 -1.579 1.397 2.920
H15 -0.075 1.314 3.870
H16 -1.869 -0.180 1.201
H17 -1.363 -1.568 2.185
H18 0.673 -1.789 0.700
H19 -0.867 -2.150 -0.070
H20 -0.913 0.073 -1.135
H21 1.411 1.312 -1.137
H22 1.716 0.457 0.357
H23 0.725 2.525 1.115
H24 1.082 -0.616 -4.319
H25 -0.354 0.199 -3.645
H26 1.295 0.807 -3.270

Forces:
C1 -0.081 -0.049 -0.049
O2 0.765 0.932 -0.026
C3 -1.509 -3.615 3.145
C4 0.551 0.361 -0.884
C5 0.235 -0.121 -0.405
C6 -0.031 -0.033 0.017
C7 0.082 0.060 0.022
O8 -0.039 0.013 -0.014
S9 -0.015 0.108 -0.030
C10 0.020 -0.030 -0.004
O11 -0.010 -0.015 0.016
O12 0.016 -0.014 0.007
H13 0.004 -0.037 -0.050
H14 0.016 -0.004 -0.001
H15 0.011 -0.020 -0.032
H16 -0.465 0.801 -0.520
H17 0.559 1.540 -1.370
H18 -0.024 0.028 0.062
H19 -0.087 0.103 0.141
H20 -0.003 -0.016 0.014
H21 0.008 0.010 -0.016
H22 0.015 0.002 0.008
H23 -0.008 -0.010 -0.015
H24 0.001 0.014 -0.005
H25 -0.006 0.000 -0.003
H26 -0.002 -0.006 -0.005